Calculated electron affinities of radicals (gas phase, 298.15 K, machine-learned potential, ±0.6 kcal/mol):

radical: anion; electron affinity (kcal/mol)
- [CH2]C(=O)NCNC(=O)NCN: [CH2-]C(=O)NCNC(=O)NCN; 45.1
- CC(=O)[N]CNC(=O)NCN: CC(=O)[N-]CNC(=O)NCN; 73.0
- CC(=O)NC[N]C(=O)NCN: CC(=O)NC[N-]C(=O)NCN; 70.7
- CC(=O)NCNC(=O)[N]CN: CC(=O)NCNC(=O)[N-]CN; 68.3
- CC(=O)NCNC(=O)NC[NH]: CC(=O)NCNC(=O)NC[NH-]; 37.6
- [CH2]C(=O)NCNC(=O)NCO: [CH2-]C(=O)NCNC(=O)NCO; 46.3
- CC(=O)[N]CNC(=O)NCO: CC(=O)[N-]CNC(=O)NCO; 81.1
- CC(=O)NC[N]C(=O)NCO: CC(=O)NC[N-]C(=O)NCO; 75.1
- CC(=O)NCNC(=O)[N]CO: CC(=O)NCNC(=O)[N-]CO; 71.4
- CC(=O)NCNC(=O)NC[O]: CC(=O)NCNC(=O)NC[O-]; 68.8
- [CH2]C(=O)NCNC(=O)NCOC(C)=O: [CH2-]C(=O)NCNC(=O)NCOC(C)=O; 45.4
- CC(=O)[N]CNC(=O)NCOC(C)=O: CC(=O)[N-]CNC(=O)NCOC(C)=O; 72.0
- CC(=O)NC[N]C(=O)NCOC(C)=O: CC(=O)NC[N-]C(=O)NCOC(C)=O; 74.5
- CC(=O)NCNC(=O)[N]COC(C)=O: CC(=O)NCNC(=O)[N-]COC(C)=O; 73.8
- [CH2]C(=O)OCNC(=O)NCNC(C)=O: [CH2-]C(=O)OCNC(=O)NCNC(C)=O; 54.2
- [CH2]C(=O)NCNC(=O)NCS(C)(=O)=O: [CH2-]C(=O)NCNC(=O)NCS(C)(=O)=O; 58.7
- CC(=O)[N]CNC(=O)NCS(C)(=O)=O: CC(=O)[N-]CNC(=O)NCS(C)(=O)=O; 85.8
- CC(=O)NC[N]C(=O)NCS(C)(=O)=O: CC(=O)NC[N-]C(=O)NCS(C)(=O)=O; 82.0
- CC(=O)NCNC(=O)[N]CS(C)(=O)=O: CC(=O)NCNC(=O)[N-]CS(C)(=O)=O; 84.0
- CC(=O)NCNC(=O)N[CH]S(C)(=O)=O: CC(=O)NCNC(=O)N[CH-]S(C)(=O)=O; 55.1
- [CH2]S(=O)(=O)CNC(=O)NCNC(C)=O: [CH2-]S(=O)(=O)CNC(=O)NCNC(C)=O; 63.3